## Computed conformers of N#CC[C@@H](N)C(F)(F)F (isolated molecules, atoms numbered as in the SMILES, hydrogens last, ±0.004 eV)

conformer: shape, relative energy (eV)
- 1: C2-C3-C4-N5 -52°; C3-C4-N5-H13 64°; C3-C4-C6-F7 176°, 0.000
- 2: C2-C3-C4-N5 65°; C3-C4-N5-H13 67°; C3-C4-C6-F7 -60°, 0.014
- 3: C2-C3-C4-N5 58°; C3-C4-N5-H13 -68°; C3-C4-C6-F7 172°, 0.027
- 4: C2-C3-C4-N5 -50°; C3-C4-N5-H13 51°; C3-C4-C6-F7 -71°, 0.089
- 5: C2-C3-C4-N5 169°; C3-C4-N5-H13 -63°; C3-C4-C6-F7 -175°, 0.115